Geometry of N#C[C@@H]1CC[C@@H](c2ccc(C(F)(F)F)cc2)C1=O, C13H10F3NO (calculated, isolated molecules, Å, at the energy minimum)

Rotational constants (GHz): 1.347, 0.163, 0.153

28
N#C[C@@H]1CC[C@@H](c2ccc(C(F)(F)F)cc2)C1=O C13H10F3NO
C -1.1056 4.4166 -0.9362
C -0.6612 -1.9986 0.4522
C -0.5303 -4.4761 0.7592
C -1.4825 2.3279 0.3863
H 1.6752 -1.4346 -1.0165
C -1.1023 1.0533 0.7766
F -2.4280 4.6068 -0.8941
C 0.0315 0.4481 0.2272
C 0.7786 1.1510 -0.7151
O -1.8470 -1.8549 0.5453
H 1.6646 0.7114 -1.1491
F -0.6944 4.7326 -2.1686
H 0.9880 2.9670 -1.8416
C 0.0445 -3.3217 0.0854
H 1.7137 -3.2361 1.4496
H 0.5488 -0.9234 1.7630
C 1.5223 -3.0562 0.3915
F -0.5583 5.3143 -0.1027
H -0.0951 -3.4426 -0.9929
H 2.1867 -3.6926 -0.1864
C 0.4222 -0.9352 0.6722
C -0.7281 3.0157 -0.5591
H -1.6948 0.5177 1.5034
N -0.9548 -5.3930 1.3208
H -2.3641 2.7853 0.8107
H 2.5936 -1.1442 0.4606
C 0.4034 2.4308 -1.1087
C 1.6734 -1.5692 0.0671